Calculated geometry (isolated molecules, Å, at the energy minimum)

18
C6H11F
H -1.809 -1.890 0.305
H -0.340 1.504 1.013
C 0.738 -0.687 1.848
C -0.365 0.993 -1.053
C -0.176 -0.626 0.878
H 1.119 -1.636 2.201
H 1.647 0.261 -1.065
H -0.481 -1.891 -0.839
F -1.022 2.177 -1.401
C 1.111 1.181 -1.292
H -1.808 0.690 0.473
H 1.494 1.971 -0.646
C -0.721 -1.863 0.225
C -0.718 0.690 0.394
H 1.119 0.210 2.318
H -0.317 -2.761 0.686
H -0.766 0.224 -1.715
H 1.296 1.452 -2.329
SMILES: C=C(C)C[C@H](C)F